## Bond dissociation enthalpies, calculated (isolated molecules, 298.15 K, some bonds left out, machine-learned potential, ±0.4 kcal/mol)

### COC(=O)CCC#N

bond,radicals formed,bond dissociation enthalpy (kcal/mol)
C-C,[CH2]C(=O)OC + [CH2]C#N,79.4
C-O,[CH3] (methyl radical) + N#CCCC([O])=O,89.8
C-H,COC(=O)C[CH]C#N + [H] (hydrogen atom),93.5
C-C,CO[C]=O + [CH2]CC#N,94.5
C-H,COC(=O)[CH]CC#N + [H] (hydrogen atom),96.1
C-H,[CH2]OC(=O)CCC#N + [H] (hydrogen atom),99.8
C-O,C[O] (methoxy radical) + N#CCC[C]=O,101.3
C-C,[CH2]CC(=O)OC + [C]#N,120.6

### COCC1CS1

bond,radicals formed,bond dissociation enthalpy (kcal/mol)
C-O,[CH3] (methyl radical) + [O]CC1CS1,83.8
C-C,[CH2]OC + [CH]1CS1,89.1
C-H,[CH2]OCC1CS1 + [H] (hydrogen atom),96.5
C-H,COCC1[CH]S1 + [H] (hydrogen atom),101.6
C-H,COC[C]1CS1 + [H] (hydrogen atom),101.6

### CC(CF)CCN

bond,radicals formed,bond dissociation enthalpy (kcal/mol)
C-C,[CH2]C(C)CF + [CH2]N,82.2
C-N,[CH2]CC(C)CF + [NH2] (amino radical),85.3
C-C,C[CH]CF + [CH2]CN,88.7
C-C,[CH3] (methyl radical) + NCC[CH]CF,88.8
C-C,C[CH]CCN + [CH2]F,90.5
C-H,CC(CF)C[CH]N + [H] (hydrogen atom),92.0
C-H,C[C](CF)CCN + [H] (hydrogen atom),96.4
C-H,CC([CH]CN)CF + [H] (hydrogen atom),99.1
N-H,CC(CF)CC[NH] + [H] (hydrogen atom),99.6
C-H,CC([CH]F)CCN + [H] (hydrogen atom),99.9
C-H,[CH2]C(CF)CCN + [H] (hydrogen atom),102.1
C-F,[CH2]C(C)CCN + [F] (fluorine atom),113.8

### ClC1CNCCO1

bond,radicals formed,bond dissociation enthalpy (kcal/mol)
C-Cl,[Cl] (chlorine atom) + [CH]1CNCCO1,86.2
C-H,ClC1CN[CH]CO1 + [H] (hydrogen atom),96.1
N-H,ClC1C[N]CCO1 + [H] (hydrogen atom),97.0
C-H,ClC1CNC[CH]O1 + [H] (hydrogen atom),98.0
C-H,Cl[C]1CNCCO1 + [H] (hydrogen atom),98.2

### O=[N+]([O-])C1CCCN1

bond,radicals formed,bond dissociation enthalpy (kcal/mol)
C-N,O=[N+][O-] + [CH]1CCCN1,59.5
C-H,O=[N+]([O-])[C]1CCCN1 + [H] (hydrogen atom),81.9
C-H,O=[N+]([O-])C1CC[CH]N1 + [H] (hydrogen atom),93.1
C-H,O=[N+]([O-])C1C[CH]CN1 + [H] (hydrogen atom),97.6
C-H,O=[N+]([O-])C1[CH]CCN1 + [H] (hydrogen atom),97.8
N-H,O=[N+]([O-])C1CCC[N]1 + [H] (hydrogen atom),99.8

### CP(C)CC[N+](C)(C)[O-]

bond,radicals formed,bond dissociation enthalpy (kcal/mol)
C-P,C[P]C + [CH2]C[N+](C)(C)[O-],72.9
C-P,[CH3] (methyl radical) + C[P]CC[N+](C)(C)[O-],74.3
C-C,[CH2]P(C)C + [CH2][N+](C)(C)[O-],85.6
C-H,CP(C)[CH]C[N+](C)(C)[O-] + [H] (hydrogen atom),94.6
C-H,[CH2]P(C)CC[N+](C)(C)[O-] + [H] (hydrogen atom),97.1
C-H,CP(C)C[CH][N+](C)(C)[O-] + [H] (hydrogen atom),99.0
C-H,[CH2][N+](C)([O-])CCP(C)C + [H] (hydrogen atom),101.8

### CO[SiH2]C=O

bond,radicals formed,bond dissociation enthalpy (kcal/mol)
C-Si,CO[SiH2] + [CH]=O (formyl radical),72.1
C-H,CO[SiH2][C]=O + [H] (hydrogen atom),78.5
C-O,[CH3] (methyl radical) + [O][SiH2]C=O,88.6
Si-H,CO[SiH]C=O + [H] (hydrogen atom),89.4
C-H,[CH2]O[SiH2]C=O + [H] (hydrogen atom),97.7
O-Si,C[O] (methoxy radical) + O=C[SiH2],110.9

### CSCCC(C)CO

bond,radicals formed,bond dissociation enthalpy (kcal/mol)
C-S,[CH3] (methyl radical) + CC(CO)CC[S],73.8
C-S,C[S] + [CH2]CC(C)CO,74.2
C-C,[CH2]SC + [CH2]C(C)CO,82.5
C-C,C[CH]CCSC + [CH2]O,86.3
C-C,[CH2]CSC + C[CH]CO,88.3
C-C,CSCC[CH]CO + [CH3] (methyl radical),88.8
C-H,CS[CH]CC(C)CO + [H] (hydrogen atom),93.0
C-H,[CH2]SCCC(C)CO + [H] (hydrogen atom),94.7
C-O,[CH2]C(C)CCSC + [OH] (hydroxyl radical),95.6
C-H,CSC[CH]C(C)CO + [H] (hydrogen atom),96.4
C-H,CSCCC(C)[CH]O + [H] (hydrogen atom),96.5
C-H,CSCC[C](C)CO + [H] (hydrogen atom),97.6
C-H,[CH2]C(CO)CCSC + [H] (hydrogen atom),102.1
O-H,CSCCC(C)C[O] + [H] (hydrogen atom),105.6